Reaction thermochemistry (computed, isolated molecules, 298.15 K, ±3 kJ/mol)

reaction	heat of reaction (kJ/mol)	ΔG (kJ/mol)
C#Cc1cnc(OC)cn1 + O[N+](=O)[O-] → C#Cc1ncc(OC)nc1[N+](=O)[O-] + O	-96.2	-92.0
C#Cc1cnc(OC)cn1 + ClCl → C#Cc1cnc(OCCl)cn1 + Cl	-119.5	-117.1
COC(=O)CC(=O)C=CCSC + [H][H] → COC(=O)CC(O)C=CCSC	-61.1	-23.9
COC(=O)CC(=O)C=CCSC + O → CO + CSCC=CC(=O)CC(=O)O	19.7	15.1
CC(O)(O)CC(=O)O + ClCl → CC(O)(O)C(Cl)C(=O)O + Cl	-99.9	-97.4
CC(O)(O)CC(=O)O → CC(O)=CC(=O)O + O	24.8	-22.0
N#CC(O)Cc1cccs1 + ClCl → N#CC(O)C(Cl)c1cccs1 + Cl	-111.8	-109.2
N#CC(O)Cc1cccs1 + O[N+](=O)[O-] → N#CC(O)Cc1ccc([N+](=O)[O-])s1 + O	-106.5	-100.9